## Bonds broken and formed (calculated, gas phase, 298.15 K, bond dissociation enthalpies in kJ/mol, from a machine-learned potential, ±2 kJ/mol)

NC(=O)c1cscc1O + CCl (chloromethane) -> CO (methanol) + NC(=O)c1cscc1Cl: ΔH 49.3 kJ/mol
  broken: O-C in NC(=O)c1cscc1O 487.2, C-Cl in CCl (chloromethane) 349.7
  formed: O-C in CO (methanol) 384.1, C-Cl in NC(=O)c1cscc1Cl 403.5